# Conformers, calculated (gas phase, atoms numbered as in the SMILES, hydrogens last, ±0.4 kJ/mol)

## Cc1cc(NOC(C)C)cnc1[N+](=O)[O-]

| conformer | shape | energy above the lowest (kJ/mol) |
| --- | --- | --- |
| 1 | C3-C4-N5-O6 23°; C4-N5-O6-C7 -127°; N5-O6-C7-C8 67°; N11-C12-N13-O14 -141° | 0.00 |
| 2 | C3-C4-N5-O6 26°; C4-N5-O6-C7 -119°; N5-O6-C7-C8 -69°; N11-C12-N13-O14 40° | 0.70 |
| 3 | C3-C4-N5-O6 -26°; C4-N5-O6-C7 116°; N5-O6-C7-C8 -169°; N11-C12-N13-O14 -142° | 0.93 |
| 4 | C3-C4-N5-O6 158°; C4-N5-O6-C7 118°; N5-O6-C7-C8 -168°; N11-C12-N13-O14 -141° | 2.18 |

## OCC[C@H]1O[C@@H]1CCl

| conformer | shape | energy above the lowest (kJ/mol) |
| --- | --- | --- |
| 1 | H9-O1-C2-C3 43°; O1-C2-C3-C4 -71°; C2-C3-C4-O5 65°; O5-C6-C7-Cl8 -163°; hydrogen bond O1-H···O5 2.10 Å | 0.00 |
| 2 | H9-O1-C2-C3 -71°; O1-C2-C3-C4 66°; C2-C3-C4-O5 -158°; O5-C6-C7-Cl8 -154° | 0.01 |
| 3 | H9-O1-C2-C3 -58°; O1-C2-C3-C4 69°; C2-C3-C4-O5 -29°; O5-C6-C7-Cl8 80°; hydrogen bond O1-H···O5 2.05 Å | 1.90 |
| 4 | H9-O1-C2-C3 -175°; O1-C2-C3-C4 64°; C2-C3-C4-O5 75°; O5-C6-C7-Cl8 -163° | 2.44 |
| 5 | H9-O1-C2-C3 44°; O1-C2-C3-C4 -71°; C2-C3-C4-O5 64°; O5-C6-C7-Cl8 80°; hydrogen bond O1-H···O5 2.09 Å | 2.75 |